## Vibrations of O=[N+]([O-])[C@H]1CC[C@H](C2CCC2)C1, C9H15NO2, calculated (gas phase, harmonic)

Vibrational wavenumbers, cm⁻¹: 18, 40, 80, 95, 120, 176, 262, 287, 317, 360, 403, 449, 525, 636, 671, 688, 749, 788, 808, 843, 868, 907, 916, 937, 941, 958, 965, 989, 1001, 1010, 1046, 1094, 1128, 1136, 1159, 1187, 1205, 1221, 1246, 1258, 1262, 1263, 1280, 1284, 1298, 1314, 1322, 1324, 1355, 1363, 1365, 1410, 1426, 1479, 1483, 1488, 1491, 1507, 1518, 1609, 3017, 3027, 3036, 3047, 3050, 3054, 3068, 3074, 3106, 3112, 3114, 3119, 3128, 3132, 3150
Zero-point energy: 619 kJ/mol
Entropy at 298.15 K (vibrations below 60 cm^-1 counted as 60): 443.5 J/(mol K)
Rotational constants (GHz): 2.204, 0.472, 0.432